## Calculated electron affinities of radicals (gas phase, 298.15 K, machine-learned potential, ±0.02 eV)

radical,anion,electron affinity (eV)
O=S(=O)([CH]O)NCc1ccccc1,O=S(=O)([CH-]O)NCc1ccccc1,1.710
[O]CS(=O)(=O)NCc1ccccc1,O=S(=O)(C[O-])NCc1ccccc1,3.362
O=S(=O)(CO)[N]Cc1ccccc1,O=S(=O)(CO)[N-]Cc1ccccc1,3.370
COC1=CC=C(F)[N]1,COc1ccc(F)[n-]1,1.788